## Bond dissociation enthalpies of CCCNC(=O)c1cccc(SC)c1, computed (isolated molecules, 298.15 K, ±0.03 eV)

bond: radicals formed | bond dissociation enthalpy (eV)
- C-C: [CH3] + [CH2]CNC(=O)c1cccc(SC)c1 | 3.916
- C-C: [CH2]C + [CH2]NC(=O)c1cccc(SC)c1 | 3.572
- C-N: [CH2]CC + CSc1cccc(C([NH])=O)c1 | 4.111
- C-N: CCC[NH] + CSc1cccc([C]=O)c1 | 4.180
- C-C: CCCN[C]=O + CSc1c[c]ccc1 | 4.391
- C-S: CCCNC(=O)c1c[c]ccc1 + C[S] | 3.769
- C-S: CCCNC(=O)c1cccc([S])c1 + [CH3] | 2.942
- C-H: [CH2]CCNC(=O)c1cccc(SC)c1 + [H] | 4.399
- C-H: C[CH]CNC(=O)c1cccc(SC)c1 + [H] | 4.296
- C-H: CC[CH]NC(=O)c1cccc(SC)c1 + [H] | 4.050
- N-H: CCC[N]C(=O)c1cccc(SC)c1 + [H] | 4.601
- C-H: CCCNC(=O)c1[c]ccc(SC)c1 + [H] | 4.828
- C-H: CCCNC(=O)c1c[c]cc(SC)c1 + [H] | 4.889
- C-H: CCCNC(=O)c1cc[c]c(SC)c1 + [H] | 4.920
- C-H: [CH2]Sc1cccc(C(=O)NCCC)c1 + [H] | 4.097
- C-H: CCCNC(=O)c1[c]c(SC)ccc1 + [H] | 4.809